Enthalpies of homolysis (computed, gas phase, 298.15 K, ±2 kJ/mol)

NCC1CCC(NN)(C(F)F)C1

bond: radicals formed, enthalpy of homolysis (kJ/mol)
N-N: [NH]C1(C(F)F)CCC(CN)C1 + [NH2], 269
C-N: NCC1CC[C](C(F)F)C1 + [NH]N, 277
N-H: [NH]NC1(C(F)F)CCC(CN)C1 + [H], 333
N-H: NCC1CCC([N]N)(C(F)F)C1 + [H], 336
C-C: [CH2]N + NNC1(C(F)F)C[CH]CC1, 338
C-N: [NH2] + [CH2]C1CCC(NN)(C(F)F)C1, 359
C-C: NCC1CC[C](NN)C1 + F[CH]F, 368
C-H: N[CH]C1CCC(NN)(C(F)F)C1 + [H], 384
C-H: NC[C]1CCC(NN)(C(F)F)C1 + [H], 401
C-H: NCC1[CH]CC(NN)(C(F)F)C1 + [H], 404
C-H: NCC1C[CH]C(NN)(C(F)F)C1 + [H], 410
C-H: NCC1[CH]C(NN)(C(F)F)CC1 + [H], 412
N-H: [NH]CC1CCC(NN)(C(F)F)C1 + [H], 413
C-H: NCC1CCC(NN)([C](F)F)C1 + [H], 426
C-F: NCC1CCC([CH]F)(NN)C1 + [F], 508

NCC1CCC1COC1CCCNC1

C-O: [CH2]C1CCC1CN + [O]C1CCCNC1, 363
C-C: [CH2]N + [CH]1CCC1COC1CCCNC1, 365
C-N: [NH2] + [CH2]C1CCC1COC1CCCNC1, 373
C-O: NCC1CCC1C[O] + [CH]1CCCNC1, 379
C-C: NCC1[CH]CC1 + [CH2]OC1CCCNC1, 379
C-H: NCC1CCC1COC1[CH]NCCC1 + [H], 404
C-H: NCC1CCC1[CH]OC1CCCNC1 + [H], 404
C-H: NCC1CCC1COC1CC[CH]NC1 + [H], 404
C-H: N[CH]C1CCC1COC1CCCNC1 + [H], 408
C-H: NCC1CCC1CO[C]1CCCNC1 + [H], 417
N-H: NCC1CCC1COC1CCC[N]C1 + [H], 421
C-H: NC[C]1CCC1COC1CCCNC1 + [H], 429
C-H: NCC1CCC1COC1C[CH]CNC1 + [H], 431
C-H: NCC1CC[C]1COC1CCCNC1 + [H], 431
C-H: NCC1CCC1COC1[CH]CCNC1 + [H], 433
C-H: NCC1[CH]CC1COC1CCCNC1 + [H], 434
N-H: [NH]CC1CCC1COC1CCCNC1 + [H], 435
C-H: NCC1C[CH]C1COC1CCCNC1 + [H], 439